## Electron affinities of radicals (calculated, isolated molecules, 298.15 K, machine-learned potential, ±3 kJ/mol)

radical	anion	electron affinity (kJ/mol)
COC1=C[N]C(C=Cc2nc3c([nH]2)CCNC3)=C1	COc1c[n-]c(C=Cc2nc3c([nH]2)CCNC3)c1	202.3
COc1c[nH]c(C=CC2=NC3=C(CCNC3)[N]2)c1	COc1c[nH]c(C=Cc2nc3c([n-]2)CCNC3)c1	252.0
COc1c[nH]c(C=Cc2nc3c([nH]2)CC[N]C3)c1	COc1c[nH]c(C=Cc2nc3c([nH]2)CC[N-]C3)c1	126.5
COC1=C[N]C(Oc2ccccc2)=N1	COc1c[n-]c(Oc2ccccc2)n1	216.8